**Proton affinities of CN(C)c1ccnc(C#N)n1, computed (isolated molecules, 298.15 K, ±0.02 eV)**

ion formed,atom,proton affinity (eV)
CN(C)c1cc[nH+]c(C#N)n1,N,9.608
CN(C)c1ccnc(C#N)[nH+]1,N,9.234
C[NH+](C)c1ccnc(C#N)n1,N,8.792
CN(C)c1ccnc(C#[NH+])n1,N,8.541